**Computed binding of pairs of molecules (gas phase, best geometry found, against the relaxed molecules far apart, ±0.4 kJ/mol)**

| pair | binding energy (kJ/mol) | closest contact |
| --- | --- | --- |
| C#CC=C with furan (c1ccoc1) | 11 | H···C 2.83 Å |
| N#C[C@@H]1C=CC1 with hydrogen bromide (Br) | 22 | N···H 2.05 Å |
| N/C=C/C=O with methyl formate (COC=O) | 29 | H···O 2.10 Å |
| CSCC(=O)Cl with 2-pyridone (O=c1cccc[nH]1) | 44 | O···H 1.94 Å |
| CS/C=N/C[SiH3] with phenol (Oc1ccccc1) | 56 | N···H 1.84 Å |
| methylammonium (C[NH3+]) with acetonitrile (CC#N) | 105 | H···N 1.74 Å |